Geometry of CC(=O)O[C@H](C=O)/C=C\c1ccncc1, C11H11NO3, calculated (isolated molecules, Å, at the energy minimum)

26
CC(=O)O[C@H](C=O)/C=C\c1ccncc1 C11H11NO3
C -3.38 1.85 -2.09
C -2.72 0.88 -1.16
O -3.05 -0.27 -0.98
O -1.68 1.45 -0.52
C -0.96 0.56 0.35
C -1.88 0.11 1.48
O -1.62 -0.83 2.20
C 0.20 1.34 0.87
C 1.46 0.91 0.97
C 1.99 -0.41 0.58
C 1.34 -1.61 0.86
C 1.92 -2.80 0.44
N 3.08 -2.88 -0.21
C 3.71 -1.72 -0.46
C 3.22 -0.48 -0.08
H -3.71 2.72 -1.54
H -2.67 2.17 -2.84
H -4.23 1.37 -2.57
H -0.64 -0.33 -0.21
H -2.78 0.73 1.63
H -0.04 2.35 1.18
H 2.20 1.62 1.32
H 0.41 -1.62 1.42
H 1.43 -3.74 0.65
H 4.65 -1.80 -0.98
H 3.78 0.41 -0.31

Rotational constants (GHz): 1.094, 0.313, 0.305